Enthalpies of isomers (computed, isolated molecules, 298.15 K):

C7H7NOS (±0.2 kcal/mol):

isomer: enthalpy above the lowest of these (kcal/mol)
- S[C@@H]1O[C@H]1c1ccncc1: 0.0
- S[C@@H]1O[C@@H]1c1ccncc1: 0.4

C17H16N4O2S (±1 kcal/mol):

- Cc1nsc(CC(=O)Nc2cccnc2[C@@H](O)c2ccccc2)n1: 0.0
- CCOc1cccc(Sc2c(NC(C)=O)ccc3nncnc23)c1: 36.4

C6H10O2 (±0.18 kcal/mol):

- OO/C=C/CC1CC1: 0.0
- OO/C=C\CC1CC1: 0.5